Computed electron affinities of radicals (isolated molecules, 298.15 K, ±0.5 kcal/mol)

| radical | anion | electron affinity (kcal/mol) |
| --- | --- | --- |
| CNc1nc([NH])n[nH]1 | CNc1nc([NH-])n[nH]1 | 33.6 |
| C[N]c1csnn1 | C[N-]c1csnn1 | 45.0 |
| CNC1=NC(N)=N[N]1 | CNc1nc(N)n[n-]1 | 45.9 |